**Enthalpies of homolysis, computed (gas phase, 298.15 K, from a machine-learned potential, ±0.4 kcal/mol)**

C1=CC2CC12

bond: radicals formed | enthalpy of homolysis (kcal/mol)
C-H: [CH]1C2C=CC12 + hydrogen atom, [H] | 106.3
C-H: [C]1=CC2CC12 + hydrogen atom, [H] | 109.7
C-H: C1=CC2C[C]12 + hydrogen atom, [H] | 112.0

C=CC1C2C=CC12

C-H: C=C[C]1C2C=CC12 + hydrogen atom, [H] | 94.7
C-H: C=[C]C1C2C=CC12 + hydrogen atom, [H] | 106.3
C-C: vinyl radical, [CH]=C + [CH]1C2C=CC12 | 107.2
C-H: C=CC1C2[C]=CC21 + hydrogen atom, [H] | 109.9
C-H: C=CC1[C]2C=CC21 + hydrogen atom, [H] | 111.0
C-H: [CH]=CC1C2C=CC12 + hydrogen atom, [H] | 111.6